Isomers (computed, gas phase, 298.15 K, machine-learned potential, ±1 kJ/mol)

**C8H12O3S**

| isomer | ΔH relative to the lowest isomer listed (kJ/mol) |
| --- | --- |
| C=CCCC(=O)/C=C(\O)[S@](C)=O | 0 |
| C=CCCC(=O)/C=C(/O)[S@](C)=O | 1 |

**C3H5NO3**

| isomer | ΔH relative to the lowest isomer listed (kJ/mol) |
| --- | --- |
| CO/C=C/[N+](=O)[O-] | 0 |
| CO/C=C\[N+](=O)[O-] | 22 |

**C10H16OS**

| isomer | ΔH relative to the lowest isomer listed (kJ/mol) |
| --- | --- |
| C1C[C@H]2C[C@@H]3CC[C@@H]3S[C@H]2CO1 | 0 |
| C1C[C@H]2C[C@H]3CC[C@@H]3S[C@H]2CO1 | 16 |
| C1C[C@H]2C[C@@H]3CC[C@H]3S[C@H]2CO1 | 17 |
| C1C[C@H]2C[C@@H]3CC[C@H]3S[C@@H]2CO1 | 18 |

**C10H8ClFO2**

| isomer | ΔH relative to the lowest isomer listed (kJ/mol) |
| --- | --- |
| O=C1OC[C@H](c2ccc(Cl)cc2)[C@H]1F | 0 |
| O=C1OC[C@H](c2ccc(Cl)cc2)[C@@H]1F | 2 |

**C11H12O3**

| isomer | ΔH relative to the lowest isomer listed (kJ/mol) |
| --- | --- |
| C=CO[C@H](/C=C/[C@H]1CO1)c1ccco1 | 0 |
| C=CO[C@H](/C=C/[C@@H]1CO1)c1ccco1 | 3 |
| C=CO[C@H](/C=C\[C@H]1CO1)c1ccco1 | 5 |
| C=CO[C@H](/C=C\[C@@H]1CO1)c1ccco1 | 7 |

**C15H26OS**

| isomer | ΔH relative to the lowest isomer listed (kJ/mol) |
| --- | --- |
| C1CC[C@H]2C[C@@H]3CCSC[C@H]3CCC[C@H]2OC1 | 0 |
| C1CC[C@H]2C[C@H]3CCSC[C@@H]3CCC[C@@H]2OC1 | 12 |
| C1CC[C@H]2C[C@H]3CCSC[C@H]3CCC[C@@H]2OC1 | 20 |
| C1CC[C@H]2C[C@H]3CCSC[C@@H]3CCC[C@H]2OC1 | 24 |

**C10H10N4OS**

| isomer | ΔH relative to the lowest isomer listed (kJ/mol) |
| --- | --- |
| O/N=C/c1cccc(CSc2ncn[nH]2)c1 | 0 |
| O/N=C\c1cccc(CSc2ncn[nH]2)c1 | 7 |

**C14H24**

| isomer | ΔH relative to the lowest isomer listed (kJ/mol) |
| --- | --- |
| C1CC[C@H]2CCC[C@@]23CCCC[C@H]3C1 | 0 |
| C1CC[C@H]2CCC[C@]23CCCC[C@H]3C1 | 1 |
| C1CC[C@H]2CCC[C@]23CCCC[C@@H]3C1 | 4 |
| C1CC[C@H]2CCC[C@@]23CCCC[C@@H]3C1 | 17 |